**Conformers (calculated, gas phase, atoms numbered as in the SMILES, hydrogens last, ±0.4 kJ/mol)**

**CC(C)(CC(F)(F)F)[C@H](N)c1nnno1**

{"conformer": "1", "shape": "C1-C2-C4-C5 165°; C2-C4-C5-F6 53°; C1-C2-C9-N10 54°; C2-C9-N10-H25 164°; C2-C9-C11-N12 87°", "energy_above_the_lowest_kj_per_mol": 0.0}
{"conformer": "2", "shape": "C1-C2-C4-C5 45°; C2-C4-C5-F6 -70°; C1-C2-C9-N10 53°; C2-C9-N10-H25 166°; C2-C9-C11-N12 84°", "energy_above_the_lowest_kj_per_mol": 2.5}
{"conformer": "3", "shape": "C1-C2-C4-C5 46°; C2-C4-C5-F6 51°; C1-C2-C9-N10 175°; C2-C9-N10-H25 160°; C2-C9-C11-N12 82°", "energy_above_the_lowest_kj_per_mol": 4.0}
{"conformer": "4", "shape": "C1-C2-C4-C5 -169°; C2-C4-C5-F6 72°; C1-C2-C9-N10 56°; C2-C9-N10-H25 -82°; C2-C9-C11-N12 89°", "energy_above_the_lowest_kj_per_mol": 5.8}
{"conformer": "5", "shape": "C1-C2-C4-C5 46°; C2-C4-C5-F6 51°; C1-C2-C9-N10 -66°; C2-C9-N10-H25 165°; C2-C9-C11-N12 86°", "energy_above_the_lowest_kj_per_mol": 7.2}

**C=C(C)[C@H](F)CC(C)C**

{"conformer": "1", "shape": "C1-C2-C4-F5 -120°; C2-C4-C6-C7 -58°; C4-C6-C7-C8 175°", "energy_above_the_lowest_kj_per_mol": 0.0}
{"conformer": "2", "shape": "C1-C2-C4-F5 10°; C2-C4-C6-C7 179°; C4-C6-C7-C8 -174°", "energy_above_the_lowest_kj_per_mol": 1.7}
{"conformer": "3", "shape": "C1-C2-C4-F5 5°; C2-C4-C6-C7 49°; C4-C6-C7-C8 -172°", "energy_above_the_lowest_kj_per_mol": 3.2}
{"conformer": "4", "shape": "C1-C2-C4-F5 129°; C2-C4-C6-C7 177°; C4-C6-C7-C8 62°", "energy_above_the_lowest_kj_per_mol": 4.0}
{"conformer": "5", "shape": "C1-C2-C4-F5 -123°; C2-C4-C6-C7 -164°; C4-C6-C7-C8 -66°", "energy_above_the_lowest_kj_per_mol": 4.4}

**CC(C)CC(=O)n1cc(O[C@H](C)N)cn1**

{"conformer": "1", "shape": "C1-C2-C4-C5 -177°; C2-C4-C5-O6 -99°; C4-C5-N7-C8 -176°; C8-C9-O10-C11 1°; C9-O10-C11-C12 -79°", "energy_above_the_lowest_kj_per_mol": 0.0}
{"conformer": "2", "shape": "C1-C2-C4-C5 -59°; C2-C4-C5-O6 -78°; C4-C5-N7-C8 -176°; C8-C9-O10-C11 5°; C9-O10-C11-C12 -167°", "energy_above_the_lowest_kj_per_mol": 1.8}
{"conformer": "3", "shape": "C1-C2-C4-C5 69°; C2-C4-C5-O6 9°; C4-C5-N7-C8 -179°; C8-C9-O10-C11 -168°; C9-O10-C11-C12 -171°", "energy_above_the_lowest_kj_per_mol": 3.7}
{"conformer": "4", "shape": "C1-C2-C4-C5 -62°; C2-C4-C5-O6 -71°; C4-C5-N7-C8 -177°; C8-C9-O10-C11 -167°; C9-O10-C11-C12 -171°", "energy_above_the_lowest_kj_per_mol": 4.4}
{"conformer": "5", "shape": "C1-C2-C4-C5 -168°; C2-C4-C5-O6 11°; C4-C5-N7-C8 -179°; C8-C9-O10-C11 178°; C9-O10-C11-C12 -77°", "energy_above_the_lowest_kj_per_mol": 6.3}

**C1CC[C@H]2[C@H]3OCN[C@@]23NC1**

{"conformer": "1", "shape": "differs in other angles", "energy_above_the_lowest_kj_per_mol": 0.0}
{"conformer": "2", "shape": "differs in other angles", "energy_above_the_lowest_kj_per_mol": 5.3}

**C=CO[C@H](/C=C/Oc1ccccc1)CO**

{"conformer": "1", "shape": "C1-C2-O3-C4 7°; C2-O3-C4-C5 -79°; O3-C4-C5-C6 -12°; C5-C6-O7-C8 -148°; C6-O7-C8-C9 26°", "energy_above_the_lowest_kj_per_mol": 0.0}
{"conformer": "2", "shape": "C1-C2-O3-C4 163°; C2-O3-C4-C5 -75°; O3-C4-C5-C6 -14°; C5-C6-O7-C8 -153°; C6-O7-C8-C9 26°", "energy_above_the_lowest_kj_per_mol": 2.5}
{"conformer": "3", "shape": "C1-C2-O3-C4 179°; C2-O3-C4-C5 -70°; O3-C4-C5-C6 122°; C5-C6-O7-C8 1°; C6-O7-C8-C9 -94°", "energy_above_the_lowest_kj_per_mol": 4.4}
{"conformer": "4", "shape": "C1-C2-O3-C4 -175°; C2-O3-C4-C5 -67°; O3-C4-C5-C6 117°; C5-C6-O7-C8 153°; C6-O7-C8-C9 -30°", "energy_above_the_lowest_kj_per_mol": 7.8}
{"conformer": "5", "shape": "C1-C2-O3-C4 0°; C2-O3-C4-C5 -78°; O3-C4-C5-C6 -124°; C5-C6-O7-C8 -152°; C6-O7-C8-C9 24°", "energy_above_the_lowest_kj_per_mol": 8.0}

**CC(=O)NC1CCN(/C=C/[C@H]2CC[C@H]3CSCC[C@H]3O2)CC1**

{"conformer": "1", "shape": "C1-C2-N4-C5 -178°; C2-N4-C5-C6 85°; C7-N8-C9-C10 10°; C9-C10-C11-C12 -121°; C10 on C11 equatorial; C15 on C14 axial; C18 on C19 equatorial; C13 on C14 equatorial; O20 on C19 axial", "energy_above_the_lowest_kj_per_mol": 0.0}
{"conformer": "2", "shape": "C1-C2-N4-C5 -177°; C2-N4-C5-C6 85°; C7-N8-C9-C10 11°; C9-C10-C11-C12 4°; C10 on C11 equatorial; C15 on C14 axial; C18 on C19 equatorial; C13 on C14 equatorial; O20 on C19 axial", "energy_above_the_lowest_kj_per_mol": 2.8}
{"conformer": "3", "shape": "C1-C2-N4-C5 -179°; C2-N4-C5-C6 -58°; C7-N8-C9-C10 -163°; C9-C10-C11-C12 -2°; C10 on C11 equatorial; C15 on C14 axial; C18 on C19 equatorial; C13 on C14 equatorial; O20 on C19 axial", "energy_above_the_lowest_kj_per_mol": 12.8}
{"conformer": "4", "shape": "C1-C2-N4-C5 180°; C2-N4-C5-C6 -64°; C7-N8-C9-C10 -7°; C9-C10-C11-C12 -126°; C10 on C11 equatorial; C15 on C14 axial; C18 on C19 equatorial; C13 on C14 equatorial; O20 on C19 axial", "energy_above_the_lowest_kj_per_mol": 17.4}
{"conformer": "5", "shape": "C1-C2-N4-C5 -177°; C2-N4-C5-C6 -59°; C7-N8-C9-C10 11°; C9-C10-C11-C12 -2°; C10 on C11 equatorial; C15 on C14 axial; C18 on C19 equatorial; C13 on C14 equatorial; O20 on C19 axial", "energy_above_the_lowest_kj_per_mol": 22.5}